**Computed vibrations of CCOc1ccccc1Br, C8H9BrO (isolated molecules, harmonic)**

Vibrational wavenumbers, cm⁻¹: 64, 109, 112, 151, 234, 250, 270, 288, 378, 445, 483, 552, 606, 679, 723, 758, 817, 836, 861, 948, 949, 988, 1054, 1070, 1093, 1143, 1158, 1180, 1189, 1282, 1309, 1312, 1325, 1404, 1434, 1478, 1493, 1510, 1518, 1534, 1622, 1639, 3018, 3054, 3062, 3136, 3143, 3191, 3204, 3216, 3224
Zero-point energy: 398 kJ/mol
Entropy at 298.15 K (vibrations below 60 cm^-1 counted as 60): 414.0 J/(mol K)
Rotational constants (GHz): 0.992, 0.864, 0.464